## Conformers, computed (isolated molecules, atoms numbered as in the SMILES, hydrogens last, ±0.004 eV)

### C=CCCC#N

| conformer | shape | energy above the lowest (eV) |
| --- | --- | --- |
| 1 | C1-C2-C3-C4 118°; C2-C3-C4-C5 62° | 0.000 |
| 2 | C1-C2-C3-C4 -116°; C2-C3-C4-C5 -179° | 0.006 |
| 3 | C1-C2-C3-C4 0°; C2-C3-C4-C5 -180° | 0.011 |
| 4 | C1-C2-C3-C4 -113°; C2-C3-C4-C5 65° | 0.014 |
| 5 | C1-C2-C3-C4 1°; C2-C3-C4-C5 68° | 0.028 |

### C=CCCC=O

| conformer | shape | energy above the lowest (eV) |
| --- | --- | --- |
| 1 | C1-C2-C3-C4 -115°; C2-C3-C4-C5 -69°; C3-C4-C5-O6 -5° | 0.000 |
| 2 | C1-C2-C3-C4 118°; C2-C3-C4-C5 178°; C3-C4-C5-O6 -1° | 0.002 |
| 3 | C1-C2-C3-C4 1°; C2-C3-C4-C5 -180°; C3-C4-C5-O6 1° | 0.007 |
| 4 | C1-C2-C3-C4 -110°; C2-C3-C4-C5 76°; C3-C4-C5-O6 13° | 0.027 |
| 5 | C1-C2-C3-C4 2°; C2-C3-C4-C5 68°; C3-C4-C5-O6 -138° | 0.032 |